Distorted molecules: calculated positions (Å) and forces (eV/Å, ±0.009); atoms in the order of the SMILES, hydrogens last

C=CCC/C(CCO)=N/O:

Energy above the relaxed shape: 7.149 eV

{"atoms": ["C", "C", "C", "C", "C", "C", "C", "O", "N", "O", "H", "H", "H", "H", "H", "H", "H", "H", "H", "H", "H", "H", "H"],
 "positions": [[-1.915, -1.564, -0.385], [-0.651, -2.171, -0.412], [0.498, -1.753, 0.519], [0.405, -0.677, 1.297], [0.235, 0.824, 0.93], [1.062, 1.325, -0.007], [0.755, 1.524, -1.425], [0.624, 0.308, -2.062], [-0.887, 1.129, 1.304], [-1.187, 2.727, 0.824], [-1.972, -0.942, 0.496], [-2.667, -1.861, -1.103], [-0.384, -2.978, -1.203], [1.471, -1.623, -0.258], [0.949, -2.565, 0.886], [-0.364, -0.97, 2.197], [1.294, -0.665, 2.042], [1.357, 2.282, 0.228], [2.122, 0.697, -0.001], [-0.182, 2.15, -1.465], [1.492, 1.904, -2.014], [-0.173, -0.19, -1.864], [-1.789, 2.86, 1.21]],
 "forces": [[3.883, -1.946, 0.369], [-1.457, 0.121, -1.076], [1.63, -2.699, -10.12], [-0.407, 4.546, 10.243], [-1.922, -5.906, 0.384], [8.035, 0.44, -2.409], [-4.553, -1.076, 0.181], [-0.527, -1.936, -1.503], [-4.07, 4.792, 1.074], [25.177, -7.777, -15.168], [-1.098, 0.538, -0.401], [-0.198, 0.304, 0.399], [-0.508, 1.534, 1.428], [-2.278, 0.283, 1.098], [0.949, -3.211, 2.483], [0.934, 1.19, -2.106], [-0.711, 0.135, -1.381], [0.812, 2.422, 1.287], [-2.513, 1.361, 0.126], [0.833, -0.439, -0.306], [2.333, 2.052, -0.636], [-0.084, 0.311, 0.318], [-24.261, 4.958, 15.715]]}

C[S@@](=O)/C=C\C=C\[N+](=O)[O-]:

Energy above the relaxed shape: 2.610 eV

{"atoms": ["C", "S", "O", "C", "C", "C", "C", "N", "O", "O", "H", "H", "H", "H", "H", "H", "H"],
 "positions": [[0.01, 1.955, 2.467], [0.971, 1.72, 1.136], [1.619, 0.409, 1.281], [-0.365, 1.458, -0.071], [-0.736, 0.457, -0.952], [0.036, -0.837, -0.84], [-0.298, -1.72, -1.719], [0.426, -2.883, -1.716], [1.317, -3.172, -1.025], [-0.13, -3.877, -2.42], [-0.683, 2.927, 2.333], [0.68, 2.267, 3.467], [-0.669, 1.152, 2.682], [-1.005, 2.41, -0.186], [-1.48, 0.646, -1.586], [0.788, -0.909, -0.266], [-1.141, -1.561, -2.332]],
 "forces": [[-2.111, 4.182, 4.983], [1.055, -1.166, -3.553], [0.645, -0.294, 0.373], [-2.391, 1.812, -1.317], [5.68, -0.47, 5.816], [-5.909, 4.337, -3.834], [-0.311, 0.177, -0.409], [-4.162, -6.841, -4.11], [3.501, 0.967, 2.606], [0.774, 3.127, 0.791], [1.582, -1.996, 0.024], [-1.546, -1.138, -2.789], [-0.001, -0.591, 0.199], [1.179, -1.243, 0.307], [-2.821, 0.303, -2.517], [5.219, -0.446, 4.365], [-0.384, -0.721, -0.935]]}

C[C@@H](CCS(C)(=O)=O)O[N+](=O)[O-]:

Energy above the relaxed shape: 5.086 eV

{"atoms": ["C", "C", "C", "C", "S", "C", "O", "O", "O", "N", "O", "O", "H", "H", "H", "H", "H", "H", "H", "H", "H", "H", "H"],
 "positions": [[-0.765, 2.712, 0.206], [-0.246, 1.343, 0.221], [-0.078, 0.774, -1.13], [0.418, -0.521, -1.048], [-0.478, -1.755, -0.285], [0.292, -3.38, -0.667], [-1.782, -1.773, -1.006], [-0.459, -1.589, 1.123], [0.973, 1.206, 1.081], [0.715, 1.15, 2.288], [1.896, 0.818, 2.997], [-0.265, 1.155, 2.9], [0.094, 3.432, -0.207], [-1.026, 3.092, 1.144], [-1.736, 3.012, -0.469], [-1.003, 0.655, 0.839], [-0.881, 0.877, -1.722], [0.796, 1.316, -1.479], [1.536, -0.617, -0.406], [0.835, -0.961, -2.032], [1.141, -3.29, -0.264], [-0.454, -4.057, -0.252], [0.141, -3.537, -1.922]],
 "forces": [[0.234, 4.005, -3.192], [-4.206, -2.163, 3.003], [3.72, 2.818, 2.153], [7.508, -5.584, -0.473], [-4.215, -2.425, -2.502], [-8.027, 0.994, -6.342], [1.992, 0.219, 1.385], [0.201, 0.179, 1.164], [-0.787, 1.229, -6.275], [8.408, -3.531, 8.501], [-3.49, 1.612, -2.896], [-4.186, 1.026, -0.336], [-1.746, -1.364, 0.763], [-0.202, 0.34, 1.585], [2.424, -1.542, 1.325], [1.358, 1.502, -1.443], [-2.905, 0.612, -1.848], [-0.214, 0.584, -1.017], [-3.045, 0.697, -1.473], [-1.217, 0.653, 1.166], [6.836, -0.408, 2.686], [0.476, -0.018, 0.396], [1.082, 0.564, 3.672]]}

C#C/C=C\Cc1ccc(OC)cc1:

Energy above the relaxed shape: 0.388 eV

{"atoms": ["C", "C", "C", "C", "C", "C", "C", "C", "C", "O", "C", "C", "C", "H", "H", "H", "H", "H", "H", "H", "H", "H", "H", "H", "H"],
 "positions": [[-2.034, 2.93, 3.504], [-2.405, 1.918, 2.959], [-2.875, 0.735, 2.314], [-2.074, -0.246, 1.872], [-0.581, -0.25, 1.969], [0.059, -0.243, 0.601], [-0.092, 0.864, -0.242], [0.491, 0.802, -1.433], [1.22, -0.209, -1.952], [1.743, -0.091, -3.203], [2.48, -1.193, -3.691], [1.381, -1.318, -1.132], [0.795, -1.323, 0.137], [-1.707, 3.815, 3.988], [-3.946, 0.652, 2.181], [-2.532, -1.095, 1.38], [-0.252, 0.617, 2.543], [-0.256, -1.143, 2.507], [-0.668, 1.716, 0.099], [0.372, 1.742, -2.151], [2.795, -0.923, -4.694], [3.359, -1.386, -3.074], [1.863, -2.093, -3.733], [1.948, -2.178, -1.456], [0.928, -2.19, 0.77]],
 "forces": [[-0.013, -0.033, -0.016], [0.006, 0.001, 0.002], [-0.008, 0.02, 0.003], [0.016, -0.003, 0.007], [0.019, -0.014, 0.027], [-0.123, -0.116, 0.417], [-0.773, -0.781, 2.462], [-0.447, 5.204, -4.441], [1.02, -2.135, 0.057], [-0.21, 0.296, 0.124], [0.008, -0.033, 0.044], [0.196, -0.371, -0.07], [-0.006, 0.014, 0.007], [0.012, 0.024, 0.006], [0.0, -0.004, -0.002], [-0.009, -0.007, -0.006], [-0.01, -0.02, -0.014], [-0.008, -0.011, 0.021], [0.09, 0.001, -0.191], [0.266, -2.012, 1.504], [-0.014, 0.009, 0.022], [-0.02, 0.003, -0.011], [0.01, 0.012, -0.005], [0.002, -0.04, 0.044], [0.0, -0.004, 0.007]]}

CC(=O)NCOCOCS:

Energy above the relaxed shape: 0.454 eV

{"atoms": ["C", "C", "O", "N", "C", "O", "C", "O", "C", "S", "H", "H", "H", "H", "H", "H", "H", "H", "H", "H", "H"],
 "positions": [[0.065, -3.356, -0.242], [-0.359, -1.935, 0.166], [-1.306, -1.347, -0.392], [0.474, -1.339, 1.03], [0.296, 0.034, 1.341], [0.972, 0.786, 0.344], [0.734, 2.168, 0.431], [-0.661, 2.499, 0.257], [-1.213, 2.017, -0.938], [-0.332, 2.701, -2.473], [0.884, -3.308, -0.993], [0.417, -3.891, 0.587], [-0.78, -3.834, -0.71], [1.273, -1.8, 1.265], [0.728, 0.236, 2.314], [-0.768, 0.273, 1.43], [1.345, 2.616, -0.287], [0.966, 2.513, 1.437], [-2.179, 2.411, -1.0], [-1.122, 0.976, -1.005], [0.545, 1.667, -2.59]],
 "forces": [[-0.199, 1.511, -1.225], [-1.105, -0.167, -2.634], [1.32, -0.972, 1.281], [-2.525, 1.535, -0.073], [0.239, 0.153, 0.335], [-0.352, 0.264, -0.157], [-1.985, -0.992, 1.493], [1.212, -0.075, 0.233], [2.286, 1.461, -0.743], [-0.093, -0.784, 0.581], [-0.533, 0.176, 0.496], [0.421, -0.937, 1.181], [-0.187, -0.212, 0.012], [2.384, -1.184, 0.843], [0.339, 0.093, 0.231], [0.181, -0.074, -0.527], [0.758, 0.744, -1.224], [-0.036, 0.22, 0.017], [-1.446, 0.248, -0.037], [-0.286, -1.465, -0.129], [-0.395, 0.456, 0.046]]}

FC[C@H]1C=C[C@@H](Cc2ccccc2)C=C1:

Energy above the relaxed shape: 7.573 eV

{"atoms": ["F", "C", "C", "C", "C", "C", "C", "C", "C", "C", "C", "C", "C", "C", "C", "H", "H", "H", "H", "H", "H", "H", "H", "H", "H", "H", "H", "H", "H", "H"],
 "positions": [[-0.846, -3.235, 0.252], [-1.105, -2.034, 0.07], [-0.751, -1.666, -1.375], [-1.393, -0.172, -1.788], [-0.681, 0.896, -1.935], [0.66, 0.842, -1.976], [1.07, 1.79, -0.48], [0.694, 1.259, 0.725], [-0.567, 1.544, 1.421], [-0.945, 1.082, 2.521], [-0.188, 0.175, 3.265], [1.051, -0.273, 2.644], [1.489, 0.274, 1.407], [1.401, -0.45, -1.765], [0.647, -1.531, -1.686], [-0.71, -1.39, 0.659], [-2.462, -2.015, 0.066], [-1.245, -2.327, -2.101], [-2.725, -0.108, -1.805], [-1.392, 1.958, -2.164], [1.127, 1.521, -2.618], [2.243, 1.79, -0.577], [0.857, 2.769, -0.64], [-1.229, 2.389, 0.725], [-2.015, 1.245, 2.845], [-0.488, -0.289, 4.127], [1.799, -0.863, 3.166], [2.347, 0.01, 1.052], [2.361, -0.495, -1.874], [1.217, -2.605, -1.494]],
 "forces": [[2.217, -6.506, 1.831], [-8.287, 1.514, -6.851], [-3.028, 3.872, -2.185], [-5.525, -4.262, 1.814], [-6.579, 3.619, -1.971], [5.976, 1.675, 4.171], [4.879, -1.565, -4.25], [-1.767, -3.246, 5.745], [2.321, 5.932, -11.071], [-4.615, -3.135, 7.199], [3.51, -0.641, -3.446], [-0.899, 1.717, 0.402], [-6.41, 2.415, 2.263], [-6.802, 1.26, -0.95], [3.294, -4.835, 2.031], [2.447, 3.994, 4.524], [3.735, 0.715, 0.342], [0.126, -0.29, 0.525], [4.29, -0.281, 0.139], [2.676, -2.963, 0.627], [0.733, 0.704, -1.365], [-1.943, -0.184, 0.267], [-1.398, 2.828, -0.67], [1.522, -2.546, 2.343], [1.418, 0.197, -0.097], [-0.843, -0.684, 1.994], [-0.536, -0.305, 0.108], [5.101, -1.584, -2.185], [5.475, -0.073, -0.519], [-1.09, 2.659, -0.766]]}